Torsional energies of CC(C)c1cncs1 (computed, gas phase, the rest relaxed at each angle, atoms numbered as in the SMILES, hydrogens last, ±0.1 kcal/mol):

C1-C2-C4-C5 angle (degrees): torsional energy (kcal/mol)
- 0: 0.3
- 30: 0.7
- 60: 1.1
- 90: 0.4
- 120: 0.0
- 150: 0.5
- 180: 1.3
- 210: 0.5
- 240: 0.0
- 270: 0.4
- 300: 1.1
- 330: 0.7